Calculated vibrations (gas phase, harmonic):

O=C(C/N=C/c1cnon1)Nc1cnnc(/C=C/OC(F)(F)F)c1, C12H9F3N6O3

Vibrational wavenumbers, cm⁻¹: 10, 15, 23, 33, 48, 54, 63, 68, 89, 102, 124, 144, 181, 198, 224, 237, 277, 281, 314, 333, 364, 396, 428, 442, 468, 494, 525, 564, 597, 601, 623, 636, 640, 674, 681, 691, 701, 722, 763, 803, 832, 852, 870, 891, 901, 925, 934, 938, 950, 951, 970, 1009, 1016, 1021, 1038, 1053, 1098, 1131, 1152, 1195, 1202, 1215, 1220, 1240, 1255, 1264, 1304, 1319, 1334, 1342, 1348, 1379, 1416, 1459, 1464, 1471, 1474, 1548, 1590, 1607, 1635, 1713, 1726, 1772, 3035, 3080, 3088, 3168, 3198, 3231, 3249, 3286, 3568
Zero-point energy: 139.5 kcal/mol
Entropy at 298.15 K (vibrations below 60 cm^-1 counted as 60): 647.4 J/(mol K)
Rotational constants (GHz): 0.740, 0.057, 0.054

O=C(C/N=C/c1cnon1)Nc1cnnc(/C=C\OC(F)(F)F)c1, C12H9F3N6O3

Vibrational wavenumbers, cm⁻¹: 10, 18, 19, 30, 31, 52, 56, 73, 92, 112, 128, 162, 176, 186, 228, 242, 244, 315, 352, 378, 386, 401, 439, 443, 494, 523, 530, 566, 590, 603, 621, 640, 651, 660, 680, 692, 706, 749, 766, 786, 796, 824, 870, 891, 905, 919, 937, 943, 949, 952, 959, 1009, 1020, 1033, 1043, 1053, 1084, 1097, 1130, 1161, 1202, 1227, 1230, 1240, 1259, 1263, 1281, 1311, 1320, 1333, 1378, 1406, 1446, 1459, 1462, 1465, 1474, 1549, 1591, 1613, 1636, 1713, 1725, 1778, 3036, 3080, 3090, 3209, 3223, 3233, 3257, 3284, 3562
Zero-point energy: 139.7 kcal/mol
Entropy at 298.15 K (vibrations below 60 cm^-1 counted as 60): 641.7 J/(mol K)
Rotational constants (GHz): 0.214, 0.149, 0.090